Deprotonation enthalpies (computed, isolated molecules, 298.15 K, from a machine-learned potential, ±0.5 kcal/mol):

NCCOCC(F)(F)F

ion formed	atom	deprotonation enthalpy (kcal/mol)
[NH-]CCOCC(F)(F)F	N	388.9

NCCOCCO

ion formed	atom	deprotonation enthalpy (kcal/mol)
NCCOCC[O-]	O	366.5